Geometry (calculated, isolated molecules, Å, at the energy minimum)

43
C14H21F6NS
F 0.878 -5.034 1.709
H -0.081 -0.062 -2.914
H -0.736 2.343 -2.505
H -1.257 3.658 -0.695
F 0.483 4.448 2.163
H 1.839 -2.681 1.171
H -1.898 -1.794 -1.463
C -0.143 -0.126 -0.051
H 0.682 5.272 -0.180
H 0.774 1.466 2.330
C 0.917 1.777 1.294
H 0.799 1.817 -1.863
S 1.037 4.255 -0.973
H -0.055 -3.626 -0.215
C 0.630 -3.899 2.376
C -0.875 0.672 -1.191
H -1.197 1.951 0.975
F -0.944 3.133 3.087
H -0.513 -3.584 -2.520
C -0.312 2.589 0.888
H -1.248 -2.536 -3.735
H 1.765 0.781 -0.437
H -1.909 0.851 -0.879
C -0.894 -1.570 -1.843
C 1.148 0.534 0.427
C -0.157 -2.682 0.322
H 0.461 -2.350 -3.319
F -1.575 4.488 1.536
H 1.797 2.419 1.270
H 1.091 -1.590 -1.047
C -0.530 -2.570 -2.918
C -0.579 3.673 1.915
H 1.735 -0.180 1.006
H 0.650 -1.817 2.145
H -0.823 -0.218 0.804
C 0.801 -2.686 1.506
C 0.069 -1.530 -0.648
F -0.615 -3.995 2.863
F 1.462 -3.870 3.425
N -0.924 -0.207 -2.364
H -1.184 -2.634 0.693
C -0.245 1.996 -1.596
C -0.323 3.119 -0.550

Structure: C[C@@H]1N[C@@H]2C[C@H](S)[C@H](C(F)(F)F)CC[C@@H]2[C@H]1CCC(F)(F)F

43
C14H21F6NS
H -2.957 1.187 3.139
C 2.493 0.996 -3.583
C -0.662 0.468 1.566
C 0.031 0.272 0.194
F 3.383 1.965 -3.341
H -4.023 1.542 1.776
H -1.483 -1.524 1.675
S 0.664 -1.859 -2.545
H -0.049 1.110 2.207
H -0.677 1.952 -0.930
F -0.476 -3.713 2.668
N -2.268 0.887 -0.189
C -0.873 -0.858 2.291
H -1.418 -0.693 3.221
H -1.769 2.280 1.237
C 2.206 0.571 -1.148
H -1.606 -0.658 -2.136
C 0.261 -2.834 3.360
C 1.420 0.893 0.120
F 1.435 -3.424 3.621
H 1.767 -1.975 -3.292
F 1.915 1.290 -4.755
H 0.107 -0.800 -0.015
H 1.006 -1.785 1.707
H 1.076 -0.905 3.233
C 0.340 -0.086 -2.858
H -2.642 -0.058 -0.234
C -1.983 1.207 1.212
C -1.009 0.256 -2.197
C 0.448 -1.544 2.612
H -3.475 -0.110 2.063
F 3.190 -0.137 -3.766
H -1.555 0.932 -2.856
H 3.135 1.142 -1.126
H 1.315 1.978 0.222
H 2.017 0.563 0.973
F -0.354 -2.648 4.537
C -0.950 0.896 -0.819
C 1.479 0.882 -2.460
C -3.178 0.939 2.102
H 2.479 -0.484 -1.149
H 1.043 1.884 -2.407
H 0.195 0.000 -3.931

Structure: C[C@@H]1N[C@@H]2C[C@H](S)[C@H](C(F)(F)F)CC[C@H]2[C@@H]1CCC(F)(F)F

43
C14H21F6NS
C -0.119 0.913 0.690
C 1.842 -3.132 3.036
C -2.231 -0.193 -0.378
F 2.607 -4.221 2.890
F -3.095 -1.396 -2.776
H -1.602 -1.045 -0.637
F -4.685 -0.196 -1.970
H 2.275 1.813 -1.300
C 0.884 -1.102 1.900
F 2.378 -2.407 4.028
H -3.180 -0.601 -0.027
H -3.074 1.514 -1.351
S -0.116 -0.160 -2.974
H 0.070 2.792 -2.294
H -1.794 0.077 1.690
H -0.115 -1.401 2.222
N 1.576 1.168 -0.958
H 0.125 1.405 1.637
C -1.268 1.137 -2.386
C -1.616 0.619 0.759
C 1.747 -2.349 1.758
C 0.390 1.854 -0.434
C 2.972 0.921 1.101
H -1.303 2.917 -1.218
C -2.505 0.622 -1.636
H 0.654 2.810 0.037
H 3.824 1.401 0.618
H 1.341 -3.017 0.999
H 2.676 -0.526 -0.456
H -2.162 1.562 0.863
H 2.423 1.687 1.651
H 0.395 -0.989 -0.183
F 0.641 -3.549 3.461
C 2.094 0.249 0.049
H 3.365 0.205 1.824
C -3.468 -0.134 -2.534
H -1.628 1.630 -3.287
C 0.783 -0.328 0.596
H 1.288 -0.460 2.685
C -0.540 2.224 -1.587
H -0.989 -0.680 -3.849
H 2.767 -2.097 1.467
F -3.626 0.462 -3.725

Structure: C[C@@H]1N[C@H]2C[C@@H](S)[C@@H](C(F)(F)F)CC[C@H]2[C@@H]1CCC(F)(F)F

26
C13H11FS
C -0.460 -1.100 -1.471
H -0.647 -2.093 -1.855
H -1.966 1.731 3.319
H -1.601 2.566 -0.925
C -1.889 1.592 2.254
C 1.213 -2.204 -0.018
H -0.316 0.939 -2.327
H 2.677 -3.113 1.287
C -0.891 0.026 -2.367
C 0.729 -1.024 -0.586
H -2.649 -0.847 -1.364
H -1.273 -0.227 -3.344
H 0.729 -3.142 -0.254
C -1.731 -0.308 -1.170
C 1.370 0.174 -0.264
C -1.761 2.546 1.286
C 2.301 -2.202 0.847
H 1.020 1.108 -0.678
C 2.455 0.198 0.604
H -1.719 3.604 1.496
C 2.901 -0.994 1.144
C -1.697 1.986 -0.020
C -1.776 0.620 -0.023
F 3.952 -0.976 1.983
H 2.951 1.122 0.861
S -1.922 0.018 1.584

Structure: Fc1ccc([C@@H]2C[C@@H]2c2cccs2)cc1

34
C12H15ClN4OS
C 5.389 -0.243 0.931
N -2.346 2.590 0.660
H 6.142 0.227 0.302
H 3.940 -0.457 -0.657
C 1.812 -0.066 0.907
H -3.110 -2.700 -2.483
C -3.162 0.730 -0.296
H -3.893 -1.127 -1.134
H -2.134 -4.161 -2.161
H 1.689 2.119 0.691
H -5.250 1.558 -0.467
C -3.036 -0.582 -0.768
H -1.710 3.243 1.074
C -2.008 1.334 0.232
H -0.851 -2.975 -0.640
C -2.544 -3.252 -1.741
H 5.436 0.187 1.932
N -1.524 -2.465 -1.193
S 0.881 -1.230 -0.158
C -3.686 2.795 0.414
C -1.786 -1.172 -0.713
H 5.600 -1.307 1.003
C -0.691 -0.435 -0.177
C 2.161 1.272 0.205
C 4.023 -0.025 0.346
H -4.152 3.728 0.676
Cl -3.809 -3.841 -0.534
N 3.621 1.354 0.278
H 3.885 1.794 1.153
H 1.839 1.245 -0.834
O 3.046 -0.675 1.189
N -0.792 0.795 0.306
H 1.245 0.061 1.825
C -4.224 1.680 -0.168

Structure: C[C@@H]1NC[C@@H](Sc2nc3[nH]ccc3cc2NCCl)O1

34
C12H15ClN4OS
H -1.346 -0.680 -5.268
N 0.430 -0.977 -1.048
C -0.680 -0.869 -4.445
C 0.581 -1.392 -4.538
O 1.589 -0.857 2.985
H -2.867 0.276 -2.763
C -0.588 -0.502 -0.344
H 1.353 1.781 2.405
H 2.274 1.688 5.077
N 1.139 -1.488 -3.283
H 2.046 -1.850 -3.059
H 3.345 0.031 3.556
C 2.204 0.437 1.156
H 3.215 0.092 0.932
H 1.804 0.955 0.292
H 1.132 -1.709 -5.406
C -1.806 -0.042 -0.920
C -1.971 -0.102 -2.292
S -0.441 -0.435 1.414
H -4.697 1.119 0.285
H 0.672 1.123 4.552
H -2.440 0.917 0.757
C -0.924 -0.631 -3.056
C 1.710 0.832 4.710
H 1.737 0.045 5.459
C 0.233 -1.031 -2.364
C 1.357 -0.754 1.605
C 2.304 0.335 3.421
H 1.585 -1.687 1.101
N 2.236 1.285 2.343
N -2.802 0.424 -0.047
C -4.018 0.916 -0.533
Cl -3.903 2.518 -1.439
H -4.465 0.230 -1.245

Structure: C[C@@H]1NC[C@H](Sc2nc3[nH]ccc3cc2NCCl)O1